## Conformers, calculated (gas phase, atoms numbered as in the SMILES, hydrogens last, machine-learned potential, ±0.4 kJ/mol)

### COc1ccc(CC[C@@H](Cl)OC(C)=O)cc1

{"conformer": "1", "shape": "C1-O2-C3-C4 -2°; C5-C6-C7-C8 99°; C6-C7-C8-C9 -60°; C7-C8-C9-Cl10 178°; C8-C9-O11-C12 155°", "energy_above_the_lowest_kj_per_mol": 0.00}
{"conformer": "2", "shape": "C1-O2-C3-C4 180°; C5-C6-C7-C8 71°; C6-C7-C8-C9 60°; C7-C8-C9-Cl10 163°; C8-C9-O11-C12 143°", "energy_above_the_lowest_kj_per_mol": 0.04}
{"conformer": "3", "shape": "C1-O2-C3-C4 -179°; C5-C6-C7-C8 97°; C6-C7-C8-C9 -61°; C7-C8-C9-Cl10 178°; C8-C9-O11-C12 156°", "energy_above_the_lowest_kj_per_mol": 1.04}
{"conformer": "4", "shape": "C1-O2-C3-C4 1°; C5-C6-C7-C8 121°; C6-C7-C8-C9 -74°; C7-C8-C9-Cl10 -65°; C8-C9-O11-C12 79°", "energy_above_the_lowest_kj_per_mol": 4.76}
{"conformer": "5", "shape": "C1-O2-C3-C4 -178°; C5-C6-C7-C8 123°; C6-C7-C8-C9 -74°; C7-C8-C9-Cl10 -66°; C8-C9-O11-C12 78°", "energy_above_the_lowest_kj_per_mol": 4.81}

### CO/C(=N/O)[C@@H]1CC[C@@H]2NCN[C@@]21C(F)F

{"conformer": "1", "shape": "C1-O2-C3-N4 -2°; C3-N4-O5-H20 177°; O2-C3-C6-C7 34°; N12-C13-C14-F15 175°", "energy_above_the_lowest_kj_per_mol": 0.00}
{"conformer": "2", "shape": "C1-O2-C3-N4 -5°; C3-N4-O5-H20 175°; O2-C3-C6-C7 30°; N12-C13-C14-F15 56°", "energy_above_the_lowest_kj_per_mol": 3.13}
{"conformer": "3", "shape": "C1-O2-C3-N4 -4°; C3-N4-O5-H20 174°; O2-C3-C6-C7 22°; N12-C13-C14-F15 172°", "energy_above_the_lowest_kj_per_mol": 6.77}
{"conformer": "4", "shape": "C1-O2-C3-N4 -4°; C3-N4-O5-H20 -176°; O2-C3-C6-C7 48°; N12-C13-C14-F15 57°", "energy_above_the_lowest_kj_per_mol": 14.69}
{"conformer": "5", "shape": "C1-O2-C3-N4 4°; C3-N4-O5-H20 179°; O2-C3-C6-C7 -129°; N12-C13-C14-F15 -73°; hydrogen bond N12-H···O5 1.98 Å", "energy_above_the_lowest_kj_per_mol": 17.46}

### CO/C(=N\O)[C@@H]1CC[C@@H]2NCN[C@@]21C(F)F

{"conformer": "1", "shape": "C1-O2-C3-N4 41°; C3-N4-O5-H20 177°; O2-C3-C6-C7 -167°; N12-C13-C14-F15 60°", "energy_above_the_lowest_kj_per_mol": 0.00}
{"conformer": "2", "shape": "C1-O2-C3-N4 -39°; C3-N4-O5-H20 -178°; O2-C3-C6-C7 44°; N12-C13-C14-F15 57°", "energy_above_the_lowest_kj_per_mol": 3.84}
{"conformer": "3", "shape": "C1-O2-C3-N4 -38°; C3-N4-O5-H20 -178°; O2-C3-C6-C7 171°; N12-C13-C14-F15 56°", "energy_above_the_lowest_kj_per_mol": 7.04}
{"conformer": "4", "shape": "C1-O2-C3-N4 45°; C3-N4-O5-H20 176°; O2-C3-C6-C7 -139°; N12-C13-C14-F15 171°; hydrogen bond N12-H···N4 2.22 Å", "energy_above_the_lowest_kj_per_mol": 8.39}
{"conformer": "5", "shape": "C1-O2-C3-N4 -28°; C3-N4-O5-H20 -179°; O2-C3-C6-C7 -171°; N12-C13-C14-F15 56°", "energy_above_the_lowest_kj_per_mol": 8.96}

### CO/C(=N\O)[C@@H]1CC[C@@H]2NCN[C@]21C(F)F

{"conformer": "1", "shape": "C1-O2-C3-N4 -162°; C3-N4-O5-H20 0°; O2-C3-C6-C7 -168°; N12-C13-C14-F15 52°", "energy_above_the_lowest_kj_per_mol": 0.00}
{"conformer": "2", "shape": "C1-O2-C3-N4 36°; C3-N4-O5-H20 179°; O2-C3-C6-C7 -166°; N12-C13-C14-F15 -62°", "energy_above_the_lowest_kj_per_mol": 2.10}
{"conformer": "3", "shape": "C1-O2-C3-N4 -39°; C3-N4-O5-H20 -180°; O2-C3-C6-C7 47°; N12-C13-C14-F15 -62°", "energy_above_the_lowest_kj_per_mol": 3.98}
{"conformer": "4", "shape": "C1-O2-C3-N4 -44°; C3-N4-O5-H20 -178°; O2-C3-C6-C7 169°; N12-C13-C14-F15 -176°", "energy_above_the_lowest_kj_per_mol": 12.97}
{"conformer": "5", "shape": "C1-O2-C3-N4 35°; C3-N4-O5-H20 179°; O2-C3-C6-C7 -169°; N12-C13-C14-F15 58°", "energy_above_the_lowest_kj_per_mol": 15.62}